**Calculated reaction enthalpies from bond strengths (isolated molecules, 298.15 K, bond dissociation enthalpies in kJ/mol, ±2 kJ/mol)**

C#Cc1cc2cccc(C3CC3)c2[nH]1 + ammonia (N) → Nc1cc2cccc(C3CC3)c2[nH]1 + acetylene (C#C)
Broken: C-C in C#Cc1cc2cccc(C3CC3)c2[nH]1 615.1, N-H in ammonia (N) 448.6
Formed: C-N in Nc1cc2cccc(C3CC3)c2[nH]1 458.5, C-H in acetylene (C#C) 557.2
ΔH = 1063.7 - 1015.7 = 48.0 kJ/mol

CC(C)(CC=O)C(N)=O + chlorine (ClCl) → chloromethane (CCl) + CC(Cl)(CC=O)C(N)=O
Broken: C-C in CC(C)(CC=O)C(N)=O 342.9, Cl-Cl in chlorine (ClCl) 242.0
Formed: C-Cl in chloromethane (CCl) 349.7, C-Cl in CC(Cl)(CC=O)C(N)=O 321.0
ΔH = 584.9 - 670.7 = -85.8 kJ/mol